Geometry, computed (gas phase, Å, at the energy minimum):

44
C15H20FNO5S2
H -1.21 -3.40 2.22
H 1.14 -1.45 0.90
C -1.06 -2.75 0.31
C 0.95 -1.61 -0.16
C -1.28 -0.12 2.01
C 1.59 0.80 -0.43
H -1.10 2.44 2.42
H 2.92 1.28 -5.16
O 1.08 3.68 0.32
F -3.00 -4.06 0.19
H 1.41 -2.55 -0.47
O -0.46 -1.68 -0.38
C -1.60 2.14 1.50
S 2.62 0.02 -4.80
H 3.49 2.60 1.22
N -1.04 -2.53 1.73
S 2.19 3.46 -0.55
C -2.46 -2.86 -0.29
C -3.35 -1.72 0.14
C 2.24 0.38 -3.12
H 2.71 2.49 -3.16
H -2.44 2.78 1.28
H -4.36 -1.88 -0.24
C 2.37 1.65 -2.57
H -2.40 -2.95 -1.37
H -2.96 -0.80 -0.31
H -0.53 -3.69 0.11
C 1.79 -0.67 -2.32
H -3.81 -2.50 2.09
H 1.69 -1.66 -2.75
O -0.11 0.10 2.23
H 3.78 4.34 0.88
C 3.65 3.35 0.44
C 1.47 -0.47 -0.98
H -3.95 -0.75 1.97
H -1.97 -1.59 3.30
C -3.36 -1.60 1.66
H 1.32 0.98 0.60
C 2.04 1.84 -1.24
C -1.94 -1.49 2.22
O -2.15 0.82 1.65
H 4.49 3.09 -0.19
O 2.46 4.38 -1.63
H -0.87 2.16 0.69

Structure: COC(=O)[C@H]1CC[C@H](F)[C@@H](OCc2cc(S)cc(S(C)(=O)=O)c2)N1